Vibrations (computed, isolated molecules, harmonic)

**C=CC/C=N\OC(=O)CF, C6H8FNO2**

Vibrational wavenumbers, cm⁻¹: 30, 37, 90, 124, 153, 162, 215, 265, 308, 422, 524, 526, 545, 552, 661, 741, 849, 888, 921, 944, 971, 974, 1021, 1033, 1039, 1126, 1153, 1217, 1269, 1278, 1312, 1323, 1346, 1422, 1458, 1478, 1484, 1687, 1702, 1864, 3065, 3088, 3120, 3143, 3147, 3175, 3181, 3242
Zero-point energy: 361 kJ/mol
Entropy at 298.15 K (vibrations below 60 cm^-1 counted as 60): 426.6 J/(mol K)
Rotational constants (GHz): 3.513, 0.549, 0.508

**COC(=O)[C@@H]1C(=O)N[C@@H]1C(F)(F)F, C6H6F3NO3**

Vibrational wavenumbers, cm⁻¹: 38, 52, 78, 88, 123, 148, 168, 225, 252, 286, 341, 370, 401, 444, 520, 535, 575, 606, 676, 713, 772, 827, 838, 924, 972, 1007, 1045, 1096, 1151, 1177, 1186, 1191, 1221, 1224, 1285, 1293, 1332, 1341, 1389, 1438, 1479, 1497, 1506, 1797, 1885, 3071, 3092, 3125, 3155, 3191, 3627
Zero-point energy: 340 kJ/mol
Entropy at 298.15 K (vibrations below 60 cm^-1 counted as 60): 464.3 J/(mol K)
Rotational constants (GHz): 1.039, 0.757, 0.543

**COC(CB(O)O)(OC)P(C)C, C6H16BO4P**

Vibrational wavenumbers, cm⁻¹: 55, 56, 80, 106, 128, 146, 160, 192, 203, 220, 228, 242, 264, 275, 286, 312, 333, 377, 402, 412, 468, 522, 608, 654, 672, 700, 717, 724, 820, 829, 845, 878, 906, 958, 975, 995, 1040, 1086, 1103, 1114, 1150, 1178, 1186, 1201, 1222, 1253, 1265, 1313, 1329, 1395, 1447, 1458, 1464, 1467, 1475, 1476, 1480, 1492, 1504, 1506, 1520, 1525, 3024, 3029, 3032, 3034, 3042, 3102, 3104, 3119, 3122, 3127, 3138, 3143, 3144, 3148, 3755, 3848
Zero-point energy: 612 kJ/mol
Entropy at 298.15 K (vibrations below 60 cm^-1 counted as 60): 513.4 J/(mol K)
Rotational constants (GHz): 0.948, 0.669, 0.574